A distorted molecule: computed positions (Å) and forces (eV/Å, ±0.009); atoms in the order of the SMILES, hydrogens last

C=C[C@H](S/C=C/[S@@](C)=O)C(F)(F)F:

Energy above the relaxed shape: 0.44 eV

22
positions, forces
C -0.96 0.86 -2.31 -0.24 -1.14 -1.63
C -1.38 1.32 -1.15 2.64 1.10 0.29
C -0.38 2.03 -0.23 -1.56 -0.72 1.06
S -0.19 1.04 1.36 0.24 -0.10 -0.94
C 0.58 -0.37 0.62 0.00 0.72 1.61
C 1.25 -1.27 1.33 -0.35 0.30 -1.13
S 1.96 -2.63 0.47 -0.13 0.44 -2.32
C 0.93 -3.87 1.20 -0.41 -1.70 0.12
O 1.52 -2.49 -1.00 0.57 -0.24 2.25
C -0.89 3.41 0.18 -0.01 0.28 0.40
F -2.09 3.33 0.81 0.90 0.16 -0.41
F -1.05 4.16 -0.92 -0.03 -0.05 0.36
F -0.04 4.07 1.00 -0.77 -0.62 -0.66
H 0.10 0.94 -2.65 -1.03 -0.02 0.28
H -1.69 0.30 -2.97 1.11 0.71 0.69
H -2.35 1.21 -0.82 -1.60 -0.13 0.62
H 0.59 2.14 -0.66 0.55 0.11 -0.38
H 0.50 -0.47 -0.42 -0.19 -0.23 -1.27
H 1.43 -1.19 2.37 0.22 -0.04 1.18
H 1.14 -3.96 2.31 -0.53 0.32 -1.22
H -0.13 -3.67 0.89 0.86 -0.07 0.66
H 1.24 -4.84 0.72 -0.24 0.92 0.46